Bond strengths of CC(C)(C)CC(=O)OCS(C)(=O)=O, calculated (isolated molecules, 298.15 K, from a machine-learned potential, ±0.6 kcal/mol)

bond: radicals formed, bond dissociation enthalpy (kcal/mol)
- C-H: [CH2]S(=O)(=O)COC(=O)CC(C)(C)C + [H] (hydrogen atom), 104.5
- C-H: [CH2]C(C)(C)CC(=O)OCS(C)(=O)=O + [H] (hydrogen atom), 102.8
- C-O: CC(C)(C)C[C]=O + CS(=O)(=O)C[O], 100.2
- C-H: CC(C)(C)CC(=O)O[CH]S(C)(=O)=O + [H] (hydrogen atom), 99.4
- C-C: [CH2]C(C)(C)C + CS(=O)(=O)CO[C]=O, 96.4
- C-H: CC(C)(C)[CH]C(=O)OCS(C)(=O)=O + [H] (hydrogen atom), 95.5
- C-O: CC(C)(C)CC([O])=O + [CH2]S(C)(=O)=O, 87.9
- C-C: [CH3] (methyl radical) + C[C](C)CC(=O)OCS(C)(=O)=O, 86.5
- C-C: C[C](C)C (tert-butyl radical) + [CH2]C(=O)OCS(C)(=O)=O, 84.1
- C-S: CC(C)(C)CC(=O)OC[S](=O)=O + [CH3] (methyl radical), 71.6
- C-S: [CH2]OC(=O)CC(C)(C)C + C[S](=O)=O, 67.9